**Bonds broken and formed, computed (gas phase, 298.15 K, bond dissociation enthalpies in kJ/mol, ±2 kJ/mol)**

C=C(C)COC=CS(C)(=O)=O + hydrogen bromide, Br -> C=C(C)Br + COC=CS(C)(=O)=O; broken C-C in C=C(C)COC=CS(C)(=O)=O 411, Br-H in hydrogen bromide, Br 365; formed C-Br in C=C(C)Br 331, C-H in COC=CS(C)(=O)=O 417; ΔH 776 - 748 = 28 kJ/mol

C=CC=COCC(F)F + hydrogen, [H][H] -> OCC(F)F + 1,3-butadiene, C=CC=C; broken O-C in C=CC=COCC(F)F 425, H-H in hydrogen, [H][H] 435; formed O-H in OCC(F)F 450, C-H in 1,3-butadiene, C=CC=C 468; ΔH 860 - 918 = -58 kJ/mol